Conformers, computed (isolated molecules, atoms numbered as in the SMILES, hydrogens last, ±0.1 kcal/mol):

**O=C(N[C@H]1CCOC1)N1CC[C@]23CCS[C@H]2CCC[C@@H]13**

conformer,shape,relative energy (kcal/mol)
1,O1-C2-N3-C4 14°; C2-N3-C4-C5 73°; O1-C2-N9-C10 152°; C11 on C12 equatorial; C13 on C12 axial; S15 on C16 equatorial; N9 on C20 equatorial,0.00
2,O1-C2-N3-C4 11°; C2-N3-C4-C5 169°; O1-C2-N9-C10 150°; C11 on C12 equatorial; C13 on C12 axial; S15 on C16 equatorial; N9 on C20 equatorial,1.11
3,O1-C2-N3-C4 7°; C2-N3-C4-C5 -59°; O1-C2-N9-C10 147°; C11 on C12 equatorial; C13 on C12 axial; S15 on C16 equatorial; N9 on C20 equatorial,1.80
4,O1-C2-N3-C4 -14°; C2-N3-C4-C5 171°; O1-C2-N9-C10 -9°; C11 on C12 equatorial; C13 on C12 axial; S15 on C16 equatorial; N9 on C20 equatorial,2.57
5,O1-C2-N3-C4 144°; C2-N3-C4-C5 136°; O1-C2-N9-C10 135°; C11 on C12 equatorial; C13 on C12 axial; S15 on C16 equatorial; N9 on C20 equatorial,3.73

**O=C(N[C@H]1CCOC1)N1CC[C@]23CCS[C@@H]2CCC[C@H]13**

conformer,shape,relative energy (kcal/mol)
1,O1-C2-N3-C4 -16°; C2-N3-C4-C5 171°; O1-C2-N9-C10 -177°; C11 on C12 axial; C13 on C12 equatorial; S15 on C16 equatorial; N9 on C20 equatorial,0.00
2,O1-C2-N3-C4 -18°; C2-N3-C4-C5 174°; O1-C2-N9-C10 -5°; C11 on C12 axial; C13 on C12 equatorial; S15 on C16 equatorial; N9 on C20 equatorial,0.67
3,O1-C2-N3-C4 12°; C2-N3-C4-C5 75°; O1-C2-N9-C10 169°; C11 on C12 axial; C13 on C12 equatorial; S15 on C16 equatorial; N9 on C20 equatorial,1.22
4,O1-C2-N3-C4 8°; C2-N3-C4-C5 -58°; O1-C2-N9-C10 169°; C11 on C12 axial; C13 on C12 equatorial; S15 on C16 equatorial; N9 on C20 equatorial,1.27
5,O1-C2-N3-C4 10°; C2-N3-C4-C5 171°; O1-C2-N9-C10 4°; C11 on C12 axial; C13 on C12 equatorial; S15 on C16 equatorial; N9 on C20 equatorial,1.62

**O=C(N[C@H]1CCOC1)N1CC[C@@]23CCS[C@H]2CCC[C@H]13**

conformer,shape,relative energy (kcal/mol)
1,O1-C2-N3-C4 -14°; C2-N3-C4-C5 174°; O1-C2-N9-C10 -148°,0.00
2,O1-C2-N3-C4 -8°; C2-N3-C4-C5 87°; O1-C2-N9-C10 -146°,0.55
3,O1-C2-N3-C4 -9°; C2-N3-C4-C5 -49°; O1-C2-N9-C10 -148°,1.28